**Geometry, calculated (gas phase, Å, at the energy minimum)**

C=C(F)[C@@]1([C@@H](C)C[P@@](C)CC(=O)OC)C[C@@H]1N, C12H21FNO2P

38
C=C(F)[C@@]1([C@@H](C)C[P@@](C)CC(=O)OC)C[C@@H]1N
H 1.162 -1.638 -2.076
N 3.777 0.392 0.395
C -0.440 -0.439 -0.086
H -0.658 0.435 0.533
H 4.382 -0.295 -0.033
C 3.050 -0.180 1.494
C 1.463 -1.818 -1.043
H 1.580 1.462 1.448
H 0.292 -2.953 3.550
O -2.113 2.428 0.337
C -2.575 2.069 -0.719
H -3.184 0.094 -0.242
H -2.884 4.833 -2.325
H 2.541 -1.974 -1.032
C 1.661 -0.727 1.237
H -0.916 -1.302 0.391
H -1.523 4.409 -1.249
C 0.461 -2.010 3.054
H -2.496 -2.184 -1.280
O -2.887 2.915 -1.712
C 1.844 0.565 1.989
H -3.143 4.631 -0.570
H -2.569 -1.705 -2.990
C -1.924 -1.777 -2.115
H -3.543 0.597 -1.919
H -0.060 -1.129 3.389
H 4.360 1.152 0.716
C 1.075 -0.632 -0.166
F 1.945 -3.041 1.621
H 3.610 -0.717 2.254
H 1.510 0.265 -0.611
H 1.657 0.585 3.051
P -1.233 -0.120 -1.723
C 1.303 -1.920 2.033
C -2.586 4.288 -1.438
H 0.989 -2.740 -0.703
H -1.111 -2.462 -2.351
C -2.818 0.644 -1.108

Rotational constants (GHz): 0.616, 0.222, 0.199

C=C(F)[C@@]1([C@H](C)C[P@@](C)CC(=O)OC)C[C@@H]1N, C12H21FNO2P

38
C=C(F)[C@@]1([C@H](C)C[P@@](C)CC(=O)OC)C[C@@H]1N
C -1.911 -0.084 0.120
C -0.945 2.328 -2.323
H -2.702 -1.827 -1.802
H -1.307 1.892 0.747
H 0.965 1.794 2.772
O 2.816 -1.889 0.064
H -0.080 -2.661 -2.013
C -2.282 -0.960 -2.292
H -1.604 -1.115 0.310
H -1.169 0.668 2.004
H -2.763 -0.661 -3.211
N -0.083 -1.811 -1.466
C 1.410 1.951 1.789
C 2.540 -1.294 1.077
H 0.083 2.002 -2.331
H -0.309 -0.296 -2.998
C 1.167 -0.835 1.452
C 4.805 -1.280 1.640
H -1.199 3.319 -2.666
O 3.461 -0.919 1.982
H -4.019 -0.580 -0.014
H -3.710 1.096 0.432
C -1.884 1.503 -1.880
H 0.884 -1.556 -1.304
C -0.801 -0.780 -2.162
H 4.891 -2.359 1.539
F -3.169 1.942 -1.852
C -3.364 0.072 0.564
H 2.492 1.853 1.871
C -1.016 0.853 0.936
H 1.071 -0.701 2.528
H 0.459 -1.577 1.086
H 5.094 -0.811 0.703
P 0.783 0.749 0.550
H 1.185 2.963 1.453
H -3.466 -0.189 1.618
H 5.419 -0.920 2.457
C -1.742 0.119 -1.381

Rotational constants (GHz): 0.759, 0.241, 0.221

C=CC[C@@](N)(O)C[SiH3], C5H13NOSi

21
C=CC[C@@](N)(O)C[SiH3]
H 0.292 2.064 0.658
C 1.569 -1.749 0.067
H 1.766 -3.559 1.137
C 1.377 -0.264 0.067
H 1.625 -2.022 2.156
C -0.238 1.655 -0.205
H -1.435 -0.132 -1.692
H 2.007 0.201 -0.691
C 1.651 -2.485 1.178
H -0.711 -1.257 0.999
H -0.416 -1.387 -1.514
H 0.232 2.062 -1.101
H -2.057 3.679 -0.459
N -0.471 -0.376 -1.506
H -2.568 2.095 1.262
Si -2.018 2.247 -0.095
O -0.910 -0.325 0.856
H -2.879 1.516 -1.050
H 1.619 -2.245 -0.896
H 1.646 0.141 1.042
C -0.079 0.141 -0.212

Rotational constants (GHz): 3.952, 0.847, 0.823

C=C[C@@H](NC(=O)c1ccccc1)SC, C11H13NOS

27
C=C[C@@H](NC(=O)c1ccccc1)SC
H 2.649 0.000 -0.541
C 0.598 1.635 2.981
C 0.071 -0.767 0.340
N 0.255 0.491 0.839
H 0.011 1.275 0.258
C -0.796 -0.858 -0.876
H -0.998 2.713 3.813
C -0.656 2.078 3.010
H 4.290 0.490 -0.087
C -0.655 -1.988 -1.679
S 2.717 1.515 1.337
H -1.372 1.803 2.248
C -2.508 -0.030 -2.363
H -3.239 0.724 -2.618
O 0.574 -1.757 0.844
H -1.303 -3.004 -3.450
H 3.436 -0.739 0.872
H 1.426 -0.230 2.338
H -1.886 0.982 -0.585
H 1.293 1.914 3.763
C 1.170 0.743 1.919
H -2.952 -1.263 -4.061
C -2.350 -1.150 -3.171
H 0.060 -2.742 -1.384
C -1.732 0.119 -1.219
C -1.424 -2.130 -2.826
C 3.322 0.175 0.296

Rotational constants (GHz): 1.101, 0.339, 0.298